## Proton affinities of COC(=O)CC(O)CO (calculated, gas phase, 298.15 K, ±0.5 kcal/mol)

ion formed: atom, proton affinity (kcal/mol)
- COC(=[OH+])CC(O)CO: O, 198.8